# Calculated conformers of COc1ccc(/C=N/C(=O)CC#N)cc1 (gas phase, atoms numbered as in the SMILES, hydrogens last, machine-learned potential, ±0.1 kcal/mol)

conformer,shape,ΔE (kcal/mol)
1,C1-O2-C3-C4 1°; C5-C6-C7-N8 180°; C7-N8-C9-O10 42°; N8-C9-C11-C12 49°,0.00
2,C1-O2-C3-C4 179°; C5-C6-C7-N8 179°; C7-N8-C9-O10 41°; N8-C9-C11-C12 44°,0.13
3,C1-O2-C3-C4 0°; C5-C6-C7-N8 -179°; C7-N8-C9-O10 33°; N8-C9-C11-C12 175°,0.30
4,C1-O2-C3-C4 -179°; C5-C6-C7-N8 -179°; C7-N8-C9-O10 34°; N8-C9-C11-C12 178°,0.51
5,C1-O2-C3-C4 180°; C5-C6-C7-N8 -2°; C7-N8-C9-O10 -6°; N8-C9-C11-C12 49°,1.03